# Computed proton affinities of Fc1ccc(-c2ccccc2)nc1 (isolated molecules, 298.15 K, ±0.6 kcal/mol)

| ion formed | atom | proton affinity (kcal/mol) |
| --- | --- | --- |
| Fc1ccc(-c2ccccc2)[nH+]c1 | N | 222.6 |